# Enthalpies of isomers (calculated, isolated molecules, 298.15 K, from a machine-learned potential, ±0.3 kcal/mol)

## C9H12N2

isomer	relative enthalpy (kcal/mol)
C/N=C\Cc1ccc(N)cc1	3.8
C/N=C/Cc1ccc(N)cc1	0.0

## C17H27FN2O3S

isomer	relative enthalpy (kcal/mol)
C=C[C@@]1(OCF)CO[C@@H]2SCC[C@@](N)(/C=C\C=N/O)[C@]21C(C)(C)C	19.7
C=C[C@@]1(OCF)CO[C@@H]2SCC[C@](N)(/C=C\C=N/O)[C@]21C(C)(C)C	18.6
C=C[C@@]1(OCF)CO[C@@H]2SCC[C@@](N)(/C=C\C=N/O)[C@@]21C(C)(C)C	6.9
C=C[C@@]1(OCF)CO[C@@H]2SCC[C@](N)(/C=C/C=N/O)[C@@]21C(C)(C)C	0.0